**Vibrations, computed (gas phase, harmonic)**

**C=CC[C@@H](N)c1ccc([N+](=O)[O-])cc1, C10H12N2O2**

Vibrational wavenumbers, cm⁻¹: 29, 49, 56, 80, 94, 157, 183, 253, 259, 297, 319, 373, 419, 428, 432, 509, 529, 540, 628, 642, 689, 709, 769, 813, 852, 861, 872, 878, 924, 947, 949, 986, 1000, 1006, 1025, 1034, 1100, 1113, 1133, 1136, 1191, 1212, 1238, 1280, 1295, 1322, 1330, 1345, 1378, 1386, 1402, 1452, 1456, 1482, 1532, 1583, 1646, 1654, 1658, 1692, 2965, 3038, 3091, 3138, 3147, 3179, 3210, 3233, 3234, 3238, 3502, 3591
Zero-point energy: 131.8 kcal/mol
Entropy at 298.15 K (vibrations below 60 cm^-1 counted as 60): 480.6 J/(mol K)
Rotational constants (GHz): 2.195, 0.277, 0.266

**C=CCC[C@@H](N)CC(C)=O, C8H15NO**

Vibrational wavenumbers, cm⁻¹: 29, 51, 61, 88, 102, 140, 162, 243, 284, 334, 336, 370, 432, 449, 482, 510, 611, 656, 811, 820, 840, 882, 924, 935, 949, 967, 995, 1007, 1024, 1063, 1073, 1135, 1172, 1192, 1213, 1243, 1270, 1288, 1318, 1329, 1356, 1382, 1400, 1405, 1435, 1448, 1460, 1475, 1480, 1487, 1501, 1667, 1694, 1770, 2990, 3020, 3024, 3033, 3045, 3065, 3070, 3081, 3115, 3135, 3142, 3164, 3233, 3501, 3578
Zero-point energy: 138.6 kcal/mol
Entropy at 298.15 K (vibrations below 60 cm^-1 counted as 60): 458.3 J/(mol K)
Rotational constants (GHz): 2.771, 0.594, 0.549

**C=CCC[C@@H](N)CN, C6H14N2**

Vibrational wavenumbers, cm⁻¹: 47, 66, 98, 163, 196, 239, 269, 278, 343, 398, 432, 469, 523, 658, 811, 832, 874, 906, 937, 942, 953, 999, 1019, 1027, 1063, 1084, 1100, 1172, 1180, 1211, 1262, 1305, 1322, 1331, 1348, 1365, 1397, 1415, 1435, 1456, 1484, 1492, 1507, 1659, 1664, 1694, 2981, 3008, 3016, 3037, 3054, 3063, 3101, 3130, 3145, 3234, 3469, 3505, 3555, 3593
Zero-point energy: 126.3 kcal/mol
Entropy at 298.15 K (vibrations below 60 cm^-1 counted as 60): 408.1 J/(mol K)
Rotational constants (GHz): 3.474, 1.006, 0.960

**C=CCC[C@@H](N)COC, C7H15NO**

Vibrational wavenumbers, cm⁻¹: 40, 79, 91, 102, 151, 188, 224, 261, 278, 313, 371, 407, 426, 489, 611, 661, 800, 859, 904, 919, 933, 947, 984, 1010, 1022, 1049, 1096, 1135, 1153, 1176, 1185, 1203, 1231, 1248, 1277, 1290, 1319, 1351, 1352, 1398, 1409, 1443, 1459, 1480, 1483, 1495, 1500, 1512, 1527, 1653, 1693, 2991, 2999, 3022, 3030, 3039, 3047, 3050, 3078, 3089, 3132, 3137, 3142, 3232, 3490, 3576
Zero-point energy: 136.2 kcal/mol
Entropy at 298.15 K (vibrations below 60 cm^-1 counted as 60): 431.7 J/(mol K)
Rotational constants (GHz): 2.037, 0.995, 0.807

**C=CCC[C@@H](N)F, C5H10FN**

Vibrational wavenumbers, cm⁻¹: 54, 75, 134, 229, 305, 364, 412, 440, 468, 534, 662, 804, 814, 870, 909, 941, 987, 1007, 1026, 1071, 1135, 1182, 1207, 1251, 1311, 1325, 1359, 1368, 1388, 1459, 1468, 1482, 1496, 1674, 1695, 3038, 3047, 3089, 3103, 3109, 3137, 3146, 3236, 3529, 3620
Zero-point energy: 92.9 kcal/mol
Entropy at 298.15 K (vibrations below 60 cm^-1 counted as 60): 369.9 J/(mol K)
Rotational constants (GHz): 4.539, 1.496, 1.384

**C=CCC[C@@H](N)[S@@](C)=O, C6H13NOS**

Vibrational wavenumbers, cm⁻¹: 41, 57, 76, 122, 174, 203, 235, 262, 273, 320, 349, 384, 435, 443, 526, 650, 690, 705, 838, 862, 889, 939, 942, 948, 961, 1003, 1026, 1051, 1090, 1092, 1162, 1190, 1207, 1261, 1316, 1325, 1332, 1364, 1376, 1416, 1452, 1456, 1477, 1487, 1495, 1665, 1693, 3032, 3041, 3044, 3070, 3086, 3106, 3133, 3144, 3145, 3156, 3234, 3464, 3585
Zero-point energy: 117.9 kcal/mol
Entropy at 298.15 K (vibrations below 60 cm^-1 counted as 60): 438.6 J/(mol K)
Rotational constants (GHz): 2.666, 0.711, 0.666